## Reaction thermochemistry (computed, isolated molecules, 298.15 K, machine-learned potential, ±0.6 kcal/mol)

reaction: heat of reaction (kcal/mol)
CON1CC(S)CC1=O + ClCl (chlorine) -> CON1C(=O)CC(S)C1Cl + Cl (hydrogen chloride): -31.8
CON1CC(S)CC1=O + ClCl (chlorine) -> O=C1CC(S)CN1OCCl + Cl (hydrogen chloride): -31.6
CSC1CC(=O)N(F)C1 + OO (hydrogen peroxide) -> CS(=O)C1CC(=O)N(F)C1 + O (water): -52.4
CSC1CC(=O)N(F)C1 + ClCl (chlorine) -> CSC1CC(=O)N(F)C1Cl + Cl (hydrogen chloride): -30.1
CSC1CC(=O)N(F)C1 + ClCl (chlorine) -> CSC1CN(F)C(=O)C1Cl + Cl (hydrogen chloride): -25.4
CSC1CC(=O)N(O)C1 + ClCl (chlorine) -> CSC1CN(O)C(=O)C1Cl + Cl (hydrogen chloride): -26.0
CSC1CC(=O)N(O)C1 + ClCl (chlorine) -> O=C1CC(SCCl)CN1O + Cl (hydrogen chloride): -26.9
CSC1CC(=O)N(O)C1 + OO (hydrogen peroxide) -> CS(=O)C1CC(=O)N(O)C1 + O (water): -52.4
CSC1CNC(=O)C1 + OO (hydrogen peroxide) -> CS(=O)C1CNC(=O)C1 + O (water): -52.8
CSC1CNC(=O)C1 + ClCl (chlorine) -> CSC1(Cl)CNC(=O)C1 + Cl (hydrogen chloride): -29.5
CSC1CNC(=O)C1 + ClCl (chlorine) -> CSC1CC(=O)NC1Cl + Cl (hydrogen chloride): -32.2
CSN1CC(F)CC1=O + ClCl (chlorine) -> CSN1CC(F)(Cl)CC1=O + Cl (hydrogen chloride): -30.1
CSN1CC(F)CC1=O + ClCl (chlorine) -> CSN1CC(F)C(Cl)C1=O + Cl (hydrogen chloride): -25.7
CSN1CC(O)CC1=O -> CSN1CC(=O)CC1=O + [H][H] (hydrogen): 15.7
CSN1CC(O)CC1=O -> CSN1C=CCC1=O + O (water): 8.1
CSN1CC(O)CC1=O + ClCl (chlorine) -> CSN1C(=O)CC(O)C1Cl + Cl (hydrogen chloride): -33.7
CSN1CC(O)CC1=O -> CSN1CC=CC1=O + O (water): 7.1
CSN1CC(O)CC1=O + ClCl (chlorine) -> O=C1CC(O)CN1SCCl + Cl (hydrogen chloride): -27.7
CSN1CC(S)CC1=O + ClCl (chlorine) -> CSN1CC(S)C(Cl)C1=O + Cl (hydrogen chloride): -27.4
CSN1CC(S)CC1=O + ClCl (chlorine) -> CSN1C(=O)CC(S)C1Cl + Cl (hydrogen chloride): -33.4
CSN1CCCC1=O + ClCl (chlorine) -> CSN1C(=O)CCC1Cl + Cl (hydrogen chloride): -33.6
CSN1CCCC1=O + ClCl (chlorine) -> CSN1CC(Cl)CC1=O + Cl (hydrogen chloride): -29.2